# Isomers (calculated, isolated molecules, 298.15 K, ±1.6 kJ/mol)

## C7H7ClOS2

isomer	ΔH relative to the lowest isomer listed (kJ/mol)
O=C(Cc1cccs1)SCCl	0
S=C(Cc1cccs1)OCCl	51

## C13H19N2OP

isomer	ΔH relative to the lowest isomer listed (kJ/mol)
CP(C)[C@H]1[C@H](Cc2ccncc2)[C@H]2NCO[C@H]21	0
CP(C)[C@H]1[C@H](Cc2ccncc2)[C@@H]2NCO[C@@H]21	17
CP(C)[C@H]1[C@H](Cc2ccncc2)[C@H]2NCO[C@@H]21	139